Electron affinities of radicals, calculated (isolated molecules, 298.15 K, ±2 kJ/mol)

| radical | anion | electron affinity (kJ/mol) |
| --- | --- | --- |
| C=CC1C[CH]C(=O)C(C(=O)OC)C1 | C=CC1C[CH-]C(=O)C(C(=O)OC)C1 | 189.9 |
| C=CC1CCC(=O)[C](C(=O)OC)C1 | C=CC1CCC(=O)[C-](C(=O)OC)C1 | 245.7 |
| C=CC1C[CH]C(=O)C(C(C)(C)C)C1 | C=CC1C[CH-]C(=O)C(C(C)(C)C)C1 | 169.5 |
| C=CC1CCC(=O)[C](C(C)(C)C)C1 | C=CC1CCC(=O)[C-](C(C)(C)C)C1 | 167.9 |